Isomers (calculated, gas phase, 298.15 K):

C8H14O (±0.008 eV)

isomer: enthalpy above the lowest of these (eV)
- C=C[C@@H]1CCC[C@@H](C)O1: 0.097
- C=C[C@@H]1CCC[C@H](C)O1: 0.000

C10H12FNO2S2 (±0.011 eV)

- C=C(CO)c1nc2c(s1)C[C@@H](OC)S[C@@H]2F: 0.045
- C=C(CO)c1nc2c(s1)C[C@@H](OC)S[C@H]2F: 0.000

C8H11NO4 (±0.01 eV)

- O=C(/C=C\[C@@H](O)C1CCC1)[N+](=O)[O-]: 0.090
- O=C(/C=C/[C@@H](O)C1CCC1)[N+](=O)[O-]: 0.000

C7H11F3 (±0.02 eV)

- C=CC[C@@H](C)CC(F)(F)F: 0.086
- CC(C)(C)/C=C/C(F)(F)F: 0.000

C11H13NO (±0.01 eV)

- C=CC/C(Cc1ccccc1)=N/O: 0.004
- C=CC/C(Cc1ccccc1)=N\O: 0.000

C7H8N2O (±0.02 eV)

- Oc1cnc(C2CC2)cn1: 1.086
- NCc1ccnc(C=O)c1: 0.670
- C=Cc1cc(O)cc(N)n1: 0.373
- CC(=O)c1ccnc(N)c1: 0.000

C12H20N6O2 (±0.013 eV)

- O[C@@H](c1nn[nH]n1)[C@]12CCN[C@@H]1NC[C@@H]1CCOC[C@@H]12: 0.436
- O[C@@H](c1nn[nH]n1)[C@@]12CCN[C@H]1NC[C@H]1CCOC[C@@H]12: 0.356
- O[C@@H](c1nn[nH]n1)[C@@]12CCN[C@@H]1NC[C@H]1CCOC[C@H]12: 0.134
- O[C@@H](c1nn[nH]n1)[C@@]12CCN[C@@H]1NC[C@@H]1CCOC[C@H]12: 0.000

C17H32N2 (±0.013 eV)

- CC(C)(C)N1CCCC[C@@]23CCCC[C@H]2CNC[C@H]13: 0.589
- CC(C)(C)N1CCCC[C@@]23CCCC[C@@H]2CNC[C@H]13: 0.233
- CC(C)(C)N1CCCC[C@@]23CCCC[C@H]2CNC[C@@H]13: 0.011
- CC(C)(C)N1CCCC[C@@]23CCCC[C@@H]2CNC[C@@H]13: 0.000